**Reaction thermochemistry, calculated (isolated molecules, 298.15 K, ±3 kJ/mol)**

reaction                                           type                               ΔH (kJ/mol)
CCC=C(O)CS(C)=O + C (methane) → CCC=CO + CCS(C)=O  exchange of groups with methane    49
CCC=C(O)CS(C)=O + O (water) → CCCC(O)(O)CS(C)=O    addition of water to the C=C bond  -59